# Conformers of ONC[C@]1(C[C@H](c2ncon2)[C@H](O)F)CNCCOC1, computed (isolated molecules, atoms numbered as in the SMILES, hydrogens last, machine-learned potential, ±0.4 kJ/mol)

conformer	shape	ΔE (kJ/mol)
1	H21-O1-N2-C3 -136°; O1-N2-C3-C4 83°; N2-C3-C4-C5 40°; C3-C4-C5-C6 168°; C4-C5-C6-C7 -88°; hydrogen bond O13-H···N11 2.04 Å	0.00
2	H21-O1-N2-C3 121°; O1-N2-C3-C4 -178°; N2-C3-C4-C5 -53°; C3-C4-C5-C6 -174°; C4-C5-C6-C7 -107°	4.25
3	H21-O1-N2-C3 63°; O1-N2-C3-C4 -60°; N2-C3-C4-C5 -176°; C3-C4-C5-C6 154°; C4-C5-C6-C7 -168°; hydrogen bond O1-H···N16 1.87 Å; hydrogen bond O13-H···N8 1.92 Å	6.03
4	H21-O1-N2-C3 120°; O1-N2-C3-C4 -94°; N2-C3-C4-C5 94°; C3-C4-C5-C6 -58°; C4-C5-C6-C7 -62°; hydrogen bond O1-H···N11 2.08 Å	8.69
5	H21-O1-N2-C3 122°; O1-N2-C3-C4 88°; N2-C3-C4-C5 -178°; C3-C4-C5-C6 -163°; C4-C5-C6-C7 80°; hydrogen bond N2-H···N16 2.18 Å; hydrogen bond O13-H···O19 2.13 Å	15.36